# Effects of one substituent, calculated (isolated molecules, 298.15 K, ±2 kJ/mol)

## Bond dissociation enthalpy

substituent	molecule	product	bond dissociation enthalpy (kJ/mol)
fluoro	COC(=O)c1ccc2c(F)c[nH]c2c1	COC(=O)c1ccc2c(c1)[N]C=C2F + [H]	373
tert-butyl	COC(=O)c1ccc2c(C(C)(C)C)c[nH]c2c1	COC(=O)c1ccc2c(c1)[N]C=C2C(C)(C)C + [H]	383
hydroxy	COC(=O)c1ccc2c(O)c[nH]c2c1	COC(=O)c1ccc2c(c1)[N]C=C2O + [H]	354
ethyl	CCc1c[nH]c2cc(C(=O)OC)ccc12	CCC1=C[N]c2cc(C(=O)OC)ccc21 + [H]	381
aminomethyl	COC(=O)c1ccc2c(CN)c[nH]c2c1	COC(=O)c1ccc2c(c1)[N]C=C2CN + [H]	384
bromo	COC(=O)c1ccc2c(Br)c[nH]c2c1	COC(=O)c1ccc2c(c1)[N]C=C2Br + [H]	378
hydroxymethyl	COC(=O)c1ccc2c(CO)c[nH]c2c1	COC(=O)c1ccc2c(c1)[N]C=C2CO + [H]	389
cyano	COC(=O)c1ccc2c(C#N)c[nH]c2c1	COC(=O)c1ccc2c(c1)[N]C=C2C#N + [H]	395
methoxy	COC(=O)c1ccc2c(OC)c[nH]c2c1	COC(=O)c1ccc2c(c1)[N]C=C2OC + [H]	355
acetoxy	COC(=O)c1ccc2c(OC(C)=O)c[nH]c2c1	COC(=O)c1ccc2c(c1)[N]C=C2OC(C)=O + [H]	375
nitro	COC(=O)c1ccc2c([N+](=O)[O-])c[nH]c2c1	COC(=O)c1ccc2c(c1)[N]C=C2[N+](=O)[O-] + [H]	405
dimethylamino	COC(=O)c1ccc2c(N(C)C)c[nH]c2c1	COC(=O)c1ccc2c(c1)[N]C=C2N(C)C + [H]	338

substituent	molecule	product	bond dissociation enthalpy (kJ/mol)
dimethylamino	CN(C)CNC(=O)c1cccc(N(C)C)c1	CN(C)CNC(=O)c1cc[c]c(N(C)C)c1 + [H]	466
methoxycarbonyl	COC(=O)c1cccc(C(=O)NCN(C)C)c1	COC(=O)c1[c]ccc(C(=O)NCN(C)C)c1 + [H]	476
isopropyl	CC(C)c1cccc(C(=O)NCN(C)C)c1	CC(C)c1[c]ccc(C(=O)NCN(C)C)c1 + [H]	469
ethyl	CCc1cccc(C(=O)NCN(C)C)c1	CCc1[c]ccc(C(=O)NCN(C)C)c1 + [H]	472
chloro	CN(C)CNC(=O)c1cccc(Cl)c1	CN(C)CNC(=O)c1cc[c]c(Cl)c1 + [H]	480
formyl	CN(C)CNC(=O)c1cccc(C=O)c1	CN(C)CNC(=O)c1cc[c]c(C=O)c1 + [H]	475
carboxy	CN(C)CNC(=O)c1cccc(C(=O)O)c1	CN(C)CNC(=O)c1cc[c]c(C(=O)O)c1 + [H]	477
acetoxy	CC(=O)Oc1cccc(C(=O)NCN(C)C)c1	CC(=O)Oc1[c]ccc(C(=O)NCN(C)C)c1 + [H]	481
acetamido	CC(=O)Nc1cccc(C(=O)NCN(C)C)c1	CC(=O)Nc1[c]ccc(C(=O)NCN(C)C)c1 + [H]	473
fluoro	CN(C)CNC(=O)c1cccc(F)c1	CN(C)CNC(=O)c1cc[c]c(F)c1 + [H]	483
tert-butyl	CN(C)CNC(=O)c1cccc(C(C)(C)C)c1	CN(C)CNC(=O)c1cc[c]c(C(C)(C)C)c1 + [H]	467
carbamoyl	CN(C)CNC(=O)c1cccc(C(N)=O)c1	CN(C)CNC(=O)c1cc[c]c(C(N)=O)c1 + [H]	465

## Hydrogenation of the C=O bond with [H][H]

substituent	molecule	product	reaction enthalpy (kJ/mol)
ethyl	CCCC(=O)CCO	CCCC(O)CCO	-51
carbamoyl	NC(=O)CC(=O)CCO	NC(=O)CC(O)CCO	-69
trifluoromethyl	O=C(CCO)CC(F)(F)F	OCCC(O)CC(F)(F)F	-70
mercapto	O=C(CS)CCO	OCCC(O)CS	-61
acetamido	CC(=O)NCC(=O)CCO	CC(=O)NCC(O)CCO	-66
cyclopropyl	O=C(CCO)CC1CC1	OCCC(O)CC1CC1	-58
phenoxy	O=C(CCO)COc1ccccc1	OCCC(O)COc1ccccc1	-69
dimethoxyphosphoryloxy	COP(=O)(OC)OCC(=O)CCO	COP(=O)(OC)OCC(O)CCO	-54
nitro	O=C(CCO)C[N+](=O)[O-]	O=[N+]([O-])CC(O)CCO	-80
methoxymethyl	COCCC(=O)CCO	COCCC(O)CCO	-62
aminomethyl	NCCC(=O)CCO	NCCC(O)CCO	-61
methylsulfonyl	CS(=O)(=O)CC(=O)CCO	CS(=O)(=O)CC(O)CCO	-68